# Computed reaction enthalpies from bond strengths (isolated molecules, 298.15 K, bond dissociation enthalpies in kcal/mol, from a machine-learned potential, ±0.6 kcal/mol)

NCc1nccc(C(=O)O)n1 + chlorine, ClCl → NCCl + O=C(O)c1ccnc(Cl)n1
Broken: C-C in NCc1nccc(C(=O)O)n1 96.1, Cl-Cl in chlorine, ClCl 57.8
Formed: C-Cl in NCCl 81.9, C-Cl in O=C(O)c1ccnc(Cl)n1 93.6
ΔH = 153.9 - 175.5 = -21.6 kcal/mol